## Proton affinities (computed, isolated molecules, 298.15 K, ±0.5 kcal/mol)

### C=CCC(=O)C=CCC(C)(C)C

| ion formed | atom | proton affinity (kcal/mol) |
| --- | --- | --- |
| C=CCC(=[OH+])C=CCC(C)(C)C | O | 212.4 |

### C=CCC(=O)C=CCC(C)=O

| ion formed | atom | proton affinity (kcal/mol) |
| --- | --- | --- |
| C=CCC(=[OH+])C=CCC(C)=O | O | 216.3 |

### C=CCC(=O)C=CCC(C)C

| ion formed | atom | proton affinity (kcal/mol) |
| --- | --- | --- |
| C=CCC(=[OH+])C=CCC(C)C | O | 208.1 |

### C=CCC(=O)C=CCC(F)(F)F

| ion formed | atom | proton affinity (kcal/mol) |
| --- | --- | --- |
| C=CCC(=[OH+])C=CCC(F)(F)F | O | 203.6 |

### C=CCC(=O)C=CCC(N)=O

| ion formed | atom | proton affinity (kcal/mol) |
| --- | --- | --- |
| C=CCC(=O)C=CCC(N)=[OH+] | O | 223.0 |
| C=CCC(=[OH+])C=CCC(N)=O | O | 209.7 |

### C=CCC(=O)C=CCC1CC1

| ion formed | atom | proton affinity (kcal/mol) |
| --- | --- | --- |
| C=CCC(=[OH+])C=CCC1CC1 | O | 212.9 |